Calculated proton affinities of CSCNC(=O)C(N)CN (isolated molecules, 298.15 K, ±2 kJ/mol):

ion formed,atom,proton affinity (kJ/mol)
CSCNC(=O)C(N)C[NH3+],N,960.5
CSCNC(=[OH+])C(N)CN,O,952.1
CSCNC(=O)C([NH3+])CN,N,949.3